## Calculated enthalpies of isomers (gas phase, 298.15 K)

### C10H9NO (±2 kJ/mol)

isomer: enthalpy above the lowest of these (kJ/mol)
Cc1cccc2cc(C=O)[nH]c12: 18
Nc1cccc2ccc(O)cc12: 3
CC(=O)c1cc2ccccc2[nH]1: 2
Cc1cc2cccc(C=O)c2[nH]1: 5
Nc1ccc2cccc(O)c2c1: 0

### C14H16OS (±1.1 kJ/mol)

C=C[C@@H](Oc1ccccc1)S/C=C/C1CC1: 8
C=C[C@@H](Oc1ccccc1)S/C=C\C1CC1: 0

### C12H21N6P (±1.2 kJ/mol)

CP(C)c1cc(/N=N/[C@@H]2CC[C@@H]3NC[C@H](N)[C@@H]32)[nH]n1: 7
CP(C)c1cc(/N=N/[C@@H]2CC[C@H]3NC[C@H](N)[C@@H]23)[nH]n1: 0

### C4H5N3S (±1.5 kJ/mol)

Nc1ncc(S)cn1: 19
Nc1nccc(S)n1: 0
Nc1ccnc(S)n1: 7
N#CC[C@@](N)(S)C#N: 119
Nc1cnc(S)nc1: 55
Nc1cnc(S)cn1: 51

### C6H6BrFS (±1.7 kJ/mol)

C#C[C@@]1(F)CC[C@@H](Br)S1: 149
F[C@@H](Br)Cc1cccs1: 0

### C8H8N2S (±0.9 kJ/mol)

N#CC/C=N\Cc1cccs1: 14
N#CC/C=N/Cc1cccs1: 0